## Computed geometry (gas phase, Å, at the energy minimum)

48
C17H28N2O
H 0.386 -1.169 1.363
H 5.636 -2.636 1.674
H -4.412 -0.187 0.638
H -1.089 2.031 -5.094
H -4.191 -0.919 2.218
H -3.505 -1.692 0.787
H 0.030 -0.996 -1.860
H 2.157 -0.914 -0.588
C -2.708 1.404 2.122
C -3.702 -0.730 1.262
C -1.333 0.966 -5.167
H -0.282 1.729 0.794
H -1.802 -0.524 2.167
C -2.412 0.057 1.470
H 0.340 0.193 2.503
H -1.022 0.597 -6.140
H -1.995 2.078 -0.802
H -2.837 1.103 -2.967
C 2.083 0.137 -0.277
H 2.973 0.660 -0.620
H -2.415 0.847 -5.077
C 2.919 -0.378 1.910
H -2.395 -0.500 -2.402
N 4.771 -2.947 3.669
H -3.316 2.031 1.468
C -2.323 1.037 -0.892
H -1.798 1.953 2.363
C -2.137 0.561 -2.329
C 4.827 -1.498 3.367
H -3.394 1.045 -0.687
H 3.997 -3.338 3.143
O -0.628 0.220 -4.201
C 5.776 -2.444 2.728
C -1.604 0.180 0.161
H 1.216 -0.048 -2.729
H -1.518 -0.839 -0.233
H -3.263 1.261 3.049
H 0.957 1.793 -1.054
N 1.966 0.229 1.177
C 0.775 0.747 -0.801
C -0.194 0.706 0.425
H 6.793 -2.487 3.088
C 0.573 -0.091 1.479
C -0.731 0.739 -2.882
H -0.494 1.814 -2.911
H 5.187 -0.910 4.200
C 0.344 0.029 -2.076
C 3.792 -0.901 2.567

Structure: CO[C@H]1CC[C@H](C(C)C)[C@H]2CN(C#C[C@@H]3CN3)C[C@H]2C1

48
C17H28N2O
H 0.731 -0.160 -1.178
C -0.951 -0.653 1.284
C 2.224 -1.595 0.503
H -5.643 -5.304 -0.627
H 3.346 0.419 3.088
C 2.064 -0.614 1.661
H 1.101 5.366 -3.234
H 1.158 1.195 2.275
C -2.223 -2.418 0.261
H -1.292 -1.161 -1.963
H -0.610 1.475 -2.604
C 2.165 1.626 0.455
H -5.252 -3.587 -1.132
C 3.427 -0.310 2.280
C -1.350 -0.591 -1.038
N -5.413 -3.946 1.029
H 0.651 3.201 0.497
N -1.267 -1.483 0.114
C -4.056 -4.307 0.561
C -0.105 0.507 0.716
C 1.445 2.834 -0.156
C -3.065 -3.277 0.395
C 1.532 4.494 -2.750
H -1.871 -0.272 1.738
H 1.263 -1.947 0.130
H 2.057 3.892 -3.499
H 2.774 -1.147 -0.327
C -5.214 -4.348 -0.367
H 1.483 -1.121 2.435
H -1.181 2.214 -1.117
H -0.439 -1.259 2.027
H 4.123 0.083 1.539
C 1.307 0.686 1.315
H 2.635 1.060 -0.355
H -2.293 -0.025 -1.033
H -0.645 1.428 0.944
H 2.255 4.830 -2.003
C -0.168 0.344 -0.822
H 3.864 -1.220 2.689
O 0.467 3.770 -2.179
H -3.705 -5.244 0.971
H 2.163 3.649 -0.251
H 2.792 -2.464 0.834
H 1.665 2.099 -2.152
H -5.462 -2.935 1.075
C -0.346 1.662 -1.560
C 0.873 2.564 -1.546
H 2.985 1.989 1.074

Structure: CO[C@H]1CC[C@H](C(C)C)[C@@H]2CN(C#C[C@@H]3CN3)C[C@H]2C1

48
C17H28N2O
H 4.156 2.775 -1.217
C 0.551 0.008 0.941
C -1.053 -0.943 -2.791
H -2.245 0.821 1.377
C 2.076 2.983 0.353
O -2.303 -0.614 -3.387
H -4.060 -1.359 -4.036
H -2.025 -1.737 -1.069
H -0.324 1.848 0.367
H 2.835 3.035 -2.353
H -0.719 -1.906 -3.200
H 0.185 -0.033 -4.262
H 3.675 1.483 -2.303
H 3.029 3.341 0.743
H 1.140 0.548 1.681
H 0.610 -2.259 7.003
H 1.970 0.640 -2.997
C -0.673 -0.832 2.869
C -3.164 -1.719 -3.538
H 1.476 -0.651 -1.939
H -1.134 -3.386 4.947
C 3.298 2.299 -1.691
H 1.458 2.703 1.204
N -0.650 -0.573 1.558
C -0.748 -1.456 5.443
H 1.591 3.820 -0.154
H -1.177 -0.734 6.123
C -1.341 0.220 -0.512
H -3.450 -2.157 -2.578
C -1.860 -0.081 0.890
H -0.300 -1.631 -0.908
H -2.635 -0.846 0.909
C -0.700 -1.083 4.055
C 0.970 1.351 -1.244
C 0.294 -2.370 5.977
H 1.048 -2.707 5.281
H -0.651 1.090 -3.221
H 2.757 0.998 -0.086
H 0.532 2.230 -1.735
C -0.092 0.151 -3.224
C 2.302 1.834 -0.629
H -2.700 -2.497 -4.152
C -1.171 -1.090 -1.281
H 1.181 -0.782 0.523
C -0.017 0.931 -0.143
H -2.022 0.883 -1.048
N -1.079 -2.853 5.808
C 1.158 0.310 -2.354

Structure: CO[C@H]1CC[C@H](C(C)C)[C@@H]2CN(C#C[C@@H]3CN3)C[C@@H]2C1

21
C9H9N3
C 0.151 0.443 -0.037
C 0.873 1.598 0.258
C -1.820 3.855 1.461
N 0.260 -1.818 -0.844
C 1.084 -2.916 -1.343
C -1.880 1.539 0.657
N -2.365 4.790 1.874
N 0.941 -4.127 -0.574
H 2.143 -2.638 -1.363
H -2.948 1.532 0.817
C -1.148 2.695 0.951
H 0.765 -3.119 -2.365
H 1.213 -3.964 0.386
H 1.945 -0.627 -0.683
H -1.777 -0.480 -0.071
C 0.861 -0.736 -0.557
H 1.943 1.615 0.100
C 0.232 2.726 0.750
H 0.787 3.624 0.979
C -1.232 0.422 0.165
H -0.029 -4.414 -0.559

Structure: N#Cc1ccc(/C=N/CN)cc1